Calculated geometry (gas phase, Å, at the energy minimum)

23
C8H12O3
C 1.469 -0.663 -0.497
H -2.525 1.251 -0.749
C -0.720 0.848 -0.268
O -0.400 0.360 4.276
H 1.136 1.372 -2.160
O -2.644 0.191 0.948
H -0.039 1.613 0.130
O -1.656 1.445 -1.124
H 0.330 0.227 -3.247
C -0.605 -0.393 2.017
C -1.127 0.032 3.373
C 0.101 -0.178 -1.035
H 1.854 -1.600 -2.435
H -0.535 -1.027 -1.296
C 1.990 -0.635 -1.950
H -2.222 0.023 3.482
C -1.431 0.213 0.908
C 0.836 0.333 -2.292
H 1.506 -1.603 0.049
H 1.948 0.116 0.099
H 3.008 -0.293 -2.115
H 0.451 -0.154 1.941
H -0.725 -1.478 1.946

Structure: O=CCC(=O)[C@H](O)C1CCC1

31
C12H13N5O
C -1.632 2.272 1.157
H -1.029 -3.005 -2.054
C 2.392 -1.240 -2.307
N -1.689 4.042 -0.179
H 2.188 -1.465 -4.433
H 0.438 0.080 0.240
H -2.048 1.395 3.069
C -1.671 1.108 2.086
O -0.835 -1.882 2.327
H 1.560 1.851 1.296
C 0.515 -2.296 -3.371
H -2.241 0.246 1.748
N -2.423 3.066 0.415
C 1.830 -1.484 -1.059
H -3.410 3.032 0.238
C -0.146 0.766 2.155
C -0.246 -1.512 1.325
C -0.066 -2.518 -2.130
N 0.003 -2.389 0.287
N 0.215 -0.237 1.169
C 0.587 -2.112 -0.966
C 1.741 -1.646 -3.466
N -0.445 3.885 0.188
H 3.354 -0.751 -2.369
C -0.388 2.803 1.004
H 0.109 0.367 3.133
H 0.880 2.618 2.727
H -0.532 -3.236 0.375
C 0.630 2.071 1.818
H 2.358 -1.210 -0.157
H 0.002 -2.619 -4.266

Structure: O=C(Nc1ccccc1)NC1Cc2nn[nH]c2C1